Conformers, computed (isolated molecules, atoms numbered as in the SMILES, hydrogens last, machine-learned potential, ±0.004 eV)

F/N=C\C=C/C(F)(F)F:

conformer: shape | ΔE (eV)
1: N2-C3-C4-C5 -179°; C4-C5-C6-F7 59° | 0.000
2: N2-C3-C4-C5 -59°; C4-C5-C6-F7 -16° | 0.195

F/N=C\C=C\C(F)(F)F:

1: N2-C3-C4-C5 180°; C4-C5-C6-F7 0° | 0.000
2: N2-C3-C4-C5 0°; C4-C5-C6-F7 121° | 0.106

CC(=O)N[C@@H](C(C)C)[C@@H](C)c1nnco1:

1: C1-C2-N4-C5 167°; C2-N4-C5-C6 144°; N4-C5-C6-C7 174°; N4-C5-C9-C10 -65°; C5-C9-C11-N12 -98° | 0.000
2: C1-C2-N4-C5 176°; C2-N4-C5-C6 105°; N4-C5-C6-C7 -59°; N4-C5-C9-C10 176°; C5-C9-C11-N12 51°; hydrogen bond N4-H···N12 2.11 Å | 0.030
3: C1-C2-N4-C5 -178°; C2-N4-C5-C6 122°; N4-C5-C6-C7 -61°; N4-C5-C9-C10 63°; C5-C9-C11-N12 115° | 0.045
4: C1-C2-N4-C5 -173°; C2-N4-C5-C6 -45°; N4-C5-C6-C7 -174°; N4-C5-C9-C10 -65°; C5-C9-C11-N12 -2° | 0.086

CC(=O)N[C@@H](C(C)C)[C@H](C)c1nnco1:

1: C1-C2-N4-C5 179°; C2-N4-C5-C6 122°; N4-C5-C6-C7 -65°; N4-C5-C9-C10 59°; C5-C9-C11-N12 25°; hydrogen bond N4-H···N12 2.29 Å | 0.000
2: C1-C2-N4-C5 180°; C2-N4-C5-C6 118°; N4-C5-C6-C7 -64°; N4-C5-C9-C10 59°; C5-C9-C11-N12 31°; hydrogen bond N4-H···N12 2.26 Å | 0.001
3: C1-C2-N4-C5 175°; C2-N4-C5-C6 107°; N4-C5-C6-C7 65°; N4-C5-C9-C10 69°; C5-C9-C11-N12 46°; hydrogen bond N4-H···N12 2.12 Å | 0.041
4: C1-C2-N4-C5 -178°; C2-N4-C5-C6 84°; N4-C5-C6-C7 66°; N4-C5-C9-C10 68°; C5-C9-C11-N12 52°; hydrogen bond N4-H···N12 2.12 Å | 0.051
5: C1-C2-N4-C5 180°; C2-N4-C5-C6 87°; N4-C5-C6-C7 -167°; N4-C5-C9-C10 69°; C5-C9-C11-N12 48°; hydrogen bond N4-H···N12 2.10 Å | 0.053